## Calculated electron affinities of radicals (gas phase, 298.15 K, from a machine-learned potential, ±0.5 kcal/mol)

radical: anion; electron affinity (kcal/mol)
- [O]C(CCO)c1nc(Cl)co1: [O-]C(CCO)c1nc(Cl)co1; 73.2